Geometry, calculated (isolated molecules, Å, at the energy minimum):

23
C7H13NO2
C 1.193 -1.168 0.621
N -1.788 0.960 -1.559
H -1.470 0.822 0.550
H -0.725 -1.409 -1.370
C 0.392 0.941 -0.474
C -1.090 -1.060 -0.400
H 0.808 0.628 -1.440
O -0.397 3.211 -0.275
H -2.125 -1.397 -0.310
O 1.991 -1.627 1.703
H 2.287 0.673 0.557
H -1.920 1.959 -1.469
H -2.708 0.540 -1.587
C -1.052 0.463 -0.401
H 1.556 2.821 -0.507
H -0.276 -2.739 0.689
C 1.250 0.345 0.648
H -0.637 -1.341 1.697
H 0.884 0.685 1.621
C -0.246 -1.647 0.724
H 1.936 -2.584 1.733
C 0.521 2.440 -0.423
H 1.617 -1.517 -0.329

Structure: N[C@H]1CC[C@H](O)C[C@@H]1C=O

43
C17H25N
C 1.128 -3.569 -0.088
H 1.751 -4.308 1.902
C -2.365 2.404 -1.377
H -0.297 3.805 0.899
N 2.643 1.122 0.276
H 1.771 -1.121 -1.059
H 0.109 -1.466 -1.478
H -2.866 3.253 -3.280
C 2.591 -3.901 -0.115
H -1.408 -2.649 0.227
C -0.783 4.653 -1.010
H -0.167 5.528 -0.858
C -0.731 -2.293 1.011
C -0.856 3.677 -0.019
C 1.316 0.844 0.818
H -2.238 -0.993 1.852
C -1.698 1.462 0.862
H 3.272 -3.161 0.281
H 2.977 -4.477 -0.942
C 1.675 -4.592 0.862
C 0.682 -2.230 0.438
C -1.501 4.503 -2.190
H 0.919 1.789 1.187
H 3.088 0.268 -0.033
C -1.113 0.122 0.394
H 2.562 1.713 -0.542
C 0.759 -1.159 -0.650
H 1.446 -5.633 0.691
H -1.182 1.802 1.761
H -1.448 5.259 -2.960
H -0.770 -3.027 1.819
H 1.367 -1.958 1.250
C 0.316 0.224 -0.166
H 1.446 0.205 1.693
H -1.740 -0.230 -0.435
C -2.297 3.374 -2.369
C -1.642 2.539 -0.189
H 0.537 -3.950 -0.913
H 0.283 0.893 -1.034
H -2.738 1.290 1.150
H -2.989 1.531 -1.525
H -0.604 -0.614 2.357
C -1.206 -0.929 1.499

Structure: NC[C@H]1C[C@H](C2CC2)CC[C@H]1Cc1ccccc1

43
C17H25N
C 1.506 4.630 -1.026
C -0.320 -4.452 1.393
C -0.689 0.890 0.054
H 0.615 -3.473 3.156
H -0.494 -1.681 -1.065
H 1.447 -0.951 2.099
H -0.436 3.749 -1.254
H -4.431 -0.566 -0.295
H 1.109 -3.370 0.111
H -0.194 -5.368 0.837
H 1.746 -4.547 2.218
C 0.625 3.561 -1.147
H -4.476 -0.776 -1.903
H -2.963 1.079 -1.269
C -1.092 -1.605 -0.150
H 3.558 5.226 -0.805
N -3.878 -0.856 -1.092
H 0.970 1.379 1.355
C -0.193 -1.880 1.053
H -0.573 1.296 -2.059
H -2.224 -0.240 -2.174
H 1.544 -0.831 0.355
C -1.739 -0.224 -0.076
H -0.411 0.661 2.166
C -2.708 0.011 -1.228
H -1.315 -4.290 1.783
C 0.450 -3.239 0.961
C 0.119 1.098 -1.239
H -0.823 -1.872 1.953
H 1.128 5.643 -1.041
C 1.089 2.244 -1.138
H 4.406 2.901 -0.791
H 0.663 0.189 -1.498
C 2.459 2.025 -1.008
C 0.841 -3.960 2.218
C 0.206 0.605 1.263
H 2.836 1.010 -1.003
H -2.333 -0.192 0.848
H -1.871 -2.364 -0.221
C 3.346 3.091 -0.887
C 0.851 -0.776 1.201
C 2.871 4.397 -0.895
H -1.222 1.828 0.245

Structure: NC[C@H]1C[C@@H](C2CC2)CC[C@H]1Cc1ccccc1

43
C17H25N
H 2.100 1.852 0.399
H -3.303 -4.602 -0.026
H -1.873 -4.350 -1.123
C 0.126 -1.675 1.374
C 0.492 0.459 0.093
H -0.929 5.438 -0.412
H 2.195 0.969 -1.124
H 0.620 -2.489 1.912
C 1.170 -0.681 0.864
H -1.980 -1.519 -1.348
H 0.637 0.198 3.409
H -1.739 -5.183 1.862
C 1.510 1.475 -0.437
C -0.734 -2.248 0.252
C -1.744 -3.231 0.782
N 1.365 0.696 2.914
H -0.073 -2.789 -0.438
H 1.817 -1.219 0.158
C -0.400 4.804 -2.394
C -1.394 -1.112 -0.522
H -0.885 5.638 -2.880
H -0.168 0.985 0.790
C -0.424 4.690 -1.007
C 0.884 2.768 -2.520
H 2.925 0.335 1.600
H -0.319 -4.923 0.752
C -0.362 -0.116 -1.036
H -0.856 0.693 -1.575
C 0.866 2.643 -1.132
H 2.472 -1.098 2.506
H 1.394 2.019 -3.112
H 0.297 -0.618 -1.755
C 0.258 3.840 -3.149
H 2.001 1.043 3.619
H 0.186 3.532 0.696
C 0.203 3.618 -0.384
C -2.269 -4.310 -0.118
C 2.071 -0.209 2.004
H -0.539 -1.175 2.090
C -1.334 -4.656 1.011
H 0.283 3.920 -4.227
H -2.451 -2.817 1.492
H -2.096 -0.595 0.141

Structure: NC[C@H]1C[C@@H](C2CC2)CC[C@@H]1Cc1ccccc1

38
C15H21NO
C 0.099 0.092 2.750
H 0.752 3.872 3.022
H 0.648 2.349 1.282
H 1.275 -3.513 -3.938
C -1.515 0.546 0.863
H -1.458 -0.659 4.122
H 1.803 0.372 1.479
H 0.157 1.222 -3.096
H -0.942 3.092 1.363
C 0.405 0.183 -3.275
H 1.204 -1.258 -0.252
C 1.649 -1.476 -4.503
C -0.477 0.094 -0.163
C 0.110 -2.141 -2.770
C 1.108 -0.432 1.735
O -0.473 -2.195 3.288
C 1.035 -2.474 -3.756
C -0.234 2.460 1.912
C -0.890 1.101 2.145
C 1.329 -0.143 -4.260
C -1.175 -0.438 -1.419
H 2.367 -1.733 -5.269
H -2.178 1.297 0.424
H 0.618 0.618 3.561
H -1.773 -1.311 -1.143
H -2.142 -0.317 1.114
H 0.130 0.957 -0.461
H -0.149 -1.840 0.705
H -0.363 -2.922 -2.190
H 1.797 0.639 -4.842
H -1.695 1.265 2.873
C -0.666 -1.012 3.431
H -0.603 3.325 3.728
H -1.870 0.323 -1.784
N 0.199 3.042 3.180
C -0.215 -0.810 -2.515
H 1.695 -1.226 2.194
C 0.441 -0.950 0.464

Structure: NC[C@H]1C[C@H](Cc2ccccc2)CC[C@@H]1C=O

38
C15H21NO
H -1.826 1.713 -1.151
H 1.415 2.347 4.168
H -0.287 1.291 3.013
N 1.501 2.339 3.161
C -1.234 3.139 1.153
H -1.196 0.240 0.875
O -2.012 2.446 1.765
C -0.235 0.278 -1.046
H 1.133 -5.670 -0.563
H -1.500 4.189 0.919
H -0.806 1.684 -2.581
C 0.627 1.364 1.075
C -0.177 0.211 0.478
H -1.143 -0.723 -2.716
H -1.877 -2.718 0.196
H 1.051 2.733 -1.321
H 0.797 3.505 0.950
C -1.008 -3.048 -0.360
C 0.640 -2.668 -2.058
H 1.650 1.287 0.680
C -1.064 -0.867 -1.635
H 0.265 -0.737 0.791
C 0.716 1.242 2.592
H 1.058 -2.042 -2.836
C 0.685 -4.711 -0.782
C 0.034 2.783 -0.926
H -0.381 3.742 -1.246
H 1.122 0.252 2.827
H 2.085 -4.227 -2.336
H -2.078 -0.810 -1.230
H -0.856 -4.908 0.699
H 0.789 0.187 -1.431
C -0.432 -4.283 -0.074
H 2.484 2.208 2.958
C 1.219 -3.899 -1.777
C 0.109 2.726 0.609
C -0.788 1.629 -1.490
C -0.480 -2.224 -1.352

Structure: NC[C@H]1C[C@@H](Cc2ccccc2)CC[C@H]1C=O